Proton affinities, computed (isolated molecules, 298.15 K, ±0.6 kcal/mol)

NCCCc1cccc(C2CC2)c1:

ion formed	atom	proton affinity (kcal/mol)
[NH3+]CCCc1cccc(C2CC2)c1	N	230.7

NCc1nc2ccc(Br)cc2[nH]1:

ion formed	atom	proton affinity (kcal/mol)
NCc1[nH]c2cc(Br)ccc2[nH+]1	N	230.5
[NH3+]Cc1nc2ccc(Br)cc2[nH]1	N	218.9